Bonds broken and formed, computed (isolated molecules, 298.15 K, bond dissociation enthalpies in kJ/mol, from a machine-learned potential, ±2 kJ/mol)

CC(=O)OCNCCO + Br -> CC(=O)OCBr + NCCO
Broken: C-N in CC(=O)OCNCCO 363, Br-H in Br 365
Formed: C-Br in CC(=O)OCBr 277, N-H in NCCO 420
ΔH = 728 - 697 = 31 kJ/mol